Calculated positions (Å), relaxed molecules. Atoms in no particular order

33
C13H18ClN
H -4.135 0.056 -1.962
C 3.114 2.328 0.397
H -2.586 0.385 -2.764
H 1.830 1.149 -0.830
C 0.333 -0.198 1.012
H -1.711 0.493 0.681
C -3.068 0.184 -1.793
C -2.786 -2.155 -2.012
C 2.811 2.092 2.781
C -1.107 -0.848 -0.901
C -0.446 -2.073 -0.269
C 0.820 -1.494 0.345
H -2.466 -3.072 -1.526
C 1.422 0.812 1.254
H 3.092 2.367 3.787
Cl 4.724 3.822 1.974
H -3.856 -2.226 -2.205
H 1.539 -1.255 -0.444
C 1.795 1.169 2.548
C -0.816 0.294 0.094
H 3.632 2.785 -0.433
H -0.245 -2.871 -0.982
H -2.925 1.053 -1.154
C 3.462 2.664 1.700
C 2.099 1.406 0.186
H -0.582 -0.635 -1.854
H -2.267 -2.074 -2.983
N -2.531 -1.008 -1.157
H -0.545 1.217 -0.418
H -0.094 -0.465 1.981
H -1.104 -2.465 0.511
H 1.284 0.724 3.390
H 1.314 -2.162 1.048

Bonds of each atom but hydrogen, with their lengths:
C2: H21 1.080, C24 1.390, C25 1.387
C5: C12 1.537, C14 1.505, C20 1.551, H30 1.092
C7: H1 1.088, H3 1.103, H23 1.088, N28 1.454
C8: H13 1.086, H17 1.090, H27 1.104, N28 1.453
C9: H15 1.080, C19 1.392, C24 1.385
C10: C11 1.529, C20 1.542, H26 1.109, N28 1.456
C11: C10 1.529, C12 1.522, H22 1.089, H31 1.093
C12: C5 1.537, C11 1.522, H18 1.094, H33 1.088
C14: C5 1.505, C19 1.393, C25 1.397
Cl16: C24 1.735
C19: C9 1.392, C14 1.393, H32 1.081
C20: C5 1.551, H6 1.089, C10 1.542, H29 1.090
C24: C2 1.390, C9 1.385, Cl16 1.735
C25: C2 1.387, H4 1.082, C14 1.397
N28: C7 1.454, C8 1.453, C10 1.456

Aromatic bonds: C2:C24, C2:C25, C9:C19, C9:C24, C14:C19, C14:C25

SMILES: CN(C)[C@@H]1CC[C@@H](c2ccc(Cl)cc2)C1

Atoms in the order of the SMILES: C8, N28, C7, C10, C11, C12, C5, C14, C25, C2, C24, Cl16, C9, C19, C20

---

30
C12H15O2P
C 0.543 -1.436 -0.555
H -1.545 1.582 -1.017
H -0.878 -2.455 0.683
H -1.340 -1.323 3.024
C -0.691 -0.575 2.563
H 0.786 1.351 0.086
C 0.571 1.953 0.969
C -1.975 2.249 -0.272
H 1.501 0.515 -3.766
H -0.288 0.086 3.327
C -0.091 -0.370 -2.630
H -3.044 2.065 -0.201
P -1.224 1.991 1.374
H 3.249 -0.131 -2.134
H 1.140 1.566 1.814
C 2.216 -0.391 -1.953
H -1.819 3.285 -0.571
H 0.782 -3.081 0.802
O -2.459 -0.376 0.976
O 1.594 -1.205 2.357
C -1.549 0.182 1.556
C -0.435 -1.069 -1.476
H 0.895 2.977 0.791
C 1.234 -0.027 -2.870
C 0.472 -1.315 1.920
H 2.635 -1.363 -0.085
H -0.860 -0.095 -3.338
H -1.470 -1.319 -1.281
C 0.175 -2.181 0.709
C 1.874 -1.091 -0.803

Bonds of each atom but hydrogen, with their lengths:
C1: C22 1.393, C29 1.513, C30 1.397
C5: H4 1.092, H10 1.088, C21 1.524, C25 1.521
C7: H6 1.090, P13 1.841, H15 1.090, H23 1.089
C8: H2 1.088, H12 1.087, P13 1.828, H17 1.090
C11: C22 1.392, C24 1.390, H27 1.081
P13: C7 1.841, C8 1.828, C21 1.847
C16: H14 1.080, C24 1.392, C30 1.389
O19: C21 1.215
O20: C25 1.209
C21: C5 1.524, P13 1.847, O19 1.215
C22: C1 1.393, C11 1.392, H28 1.082
C24: H9 1.081, C11 1.390, C16 1.392
C25: C5 1.521, O20 1.209, C29 1.518
C29: C1 1.513, H3 1.088, H18 1.090, C25 1.518
C30: C1 1.397, C16 1.389, H26 1.081

Double bonds: O19=C21, O20=C25
Aromatic bonds: C1:C22, C1:C30, C11:C22, C11:C24, C16:C24, C16:C30

SMILES: CP(C)C(=O)CC(=O)Cc1ccccc1

Atoms in the order of the SMILES: C7, P13, C8, C21, O19, C5, C25, O20, C29, C1, C30, C16, C24, C11, C22